Computed conformers (isolated molecules, atoms numbered as in the SMILES, hydrogens last, ±0.4 kJ/mol):

**C(=N/c1cnsn1)/c1nnno1**

| conformer | shape | ΔE (kJ/mol) |
| --- | --- | --- |
| 1 | C1-N2-C3-C4 134°; N2-C1-C8-N9 160° | 0.00 |
| 2 | C1-N2-C3-C4 -138°; N2-C1-C8-N9 50° | 2.28 |

**CN[C@H]1COCCc2ccncc21**

| conformer | shape | ΔE (kJ/mol) |
| --- | --- | --- |
| 1 | C1-N2-C3-C4 158° | 0.00 |
| 2 | C1-N2-C3-C4 77° | 1.79 |
| 3 | C1-N2-C3-C4 166° | 6.99 |
| 4 | C1-N2-C3-C4 -46° | 8.52 |
| 5 | C1-N2-C3-C4 63° | 8.97 |

**CN(CCCC[C@H]1Cc2ncnnc2N1)c1ncnc2c1CCN2**

| conformer | shape | ΔE (kJ/mol) |
| --- | --- | --- |
| 1 | C1-N2-C3-C4 -116°; N2-C3-C4-C5 39°; C3-C4-C5-C6 -94°; C4-C5-C6-C7 164°; C5-C6-C7-C8 -178° | 0.00 |
| 2 | C1-N2-C3-C4 -76°; N2-C3-C4-C5 -179°; C3-C4-C5-C6 180°; C4-C5-C6-C7 -176°; C5-C6-C7-C8 -177° | 11.68 |
| 3 | C1-N2-C3-C4 98°; N2-C3-C4-C5 -50°; C3-C4-C5-C6 178°; C4-C5-C6-C7 -173°; C5-C6-C7-C8 66° | 12.92 |
| 4 | C1-N2-C3-C4 -81°; N2-C3-C4-C5 -178°; C3-C4-C5-C6 -65°; C4-C5-C6-C7 -173°; C5-C6-C7-C8 -179° | 14.89 |
| 5 | C1-N2-C3-C4 -93°; N2-C3-C4-C5 64°; C3-C4-C5-C6 180°; C4-C5-C6-C7 -61°; C5-C6-C7-C8 -174° | 16.89 |

**N#C[C@](N)(CC1CC1)C1CC1**

| conformer | shape | ΔE (kJ/mol) |
| --- | --- | --- |
| 1 | C2-C3-N4-H12 65°; C2-C3-C5-C6 65°; C3-C5-C6-C7 -84°; C2-C3-C9-C10 35° | 0.00 |
| 2 | C2-C3-N4-H12 63°; C2-C3-C5-C6 -60°; C3-C5-C6-C7 156°; C2-C3-C9-C10 30° | 0.63 |
| 3 | C2-C3-N4-H12 46°; C2-C3-C5-C6 -63°; C3-C5-C6-C7 155°; C2-C3-C9-C10 -95° | 5.96 |
| 4 | C2-C3-N4-H12 50°; C2-C3-C5-C6 65°; C3-C5-C6-C7 -81°; C2-C3-C9-C10 -91° | 6.25 |
| 5 | C2-C3-N4-H12 -175°; C2-C3-C5-C6 -63°; C3-C5-C6-C7 155°; C2-C3-C9-C10 30° | 8.39 |